Calculated positions (Å) and forces (eV/Å, ±0.009), distorted molecules. Atoms in the order of the SMILES, hydrogens last

**CO/C(CBr)=N/CC(F)(F)F**

Energy above the relaxed shape: 3.581 eV

18
positions, forces
C -1.114 -2.439 0.841 4.223 -3.311 0.140
O -0.946 -1.167 1.420 -0.888 -1.129 1.452
C -0.542 -0.173 0.711 2.830 1.646 -5.437
C -0.472 1.153 1.519 -4.042 -4.205 1.132
Br -2.278 2.037 1.212 1.345 -0.229 0.184
N -0.098 -0.302 -0.625 -4.505 -6.478 9.606
C 0.267 0.781 -1.188 -5.140 7.339 -5.333
C 1.579 0.896 -1.451 9.015 -4.344 0.225
F 2.153 -0.353 -1.951 -1.548 1.597 -0.433
F 2.110 1.819 -2.133 -0.577 2.462 -3.029
F 2.277 0.965 -0.342 0.717 0.234 3.335
H -1.421 -3.323 1.541 0.252 2.499 -0.892
H -0.080 -2.815 0.334 -1.743 0.958 1.648
H -1.615 -2.397 -0.049 -2.280 0.346 -1.799
H -0.499 0.792 2.578 0.146 0.879 -0.881
H 0.333 1.705 1.268 2.202 2.220 -0.723
H -0.020 1.779 -0.734 0.022 -0.746 -0.446
H -0.152 0.809 -2.269 -0.030 0.260 1.248

**CSCOC(=N)CC(=O)O**

Energy above the relaxed shape: 0.814 eV

19
positions, forces
C 3.491 0.668 -0.304 0.052 0.002 -0.015
S 2.674 1.833 0.800 -0.460 -0.491 0.012
C 1.023 1.722 0.149 -0.931 -0.451 -0.167
O 0.314 0.420 0.417 10.921 2.020 3.581
C -0.802 0.253 0.034 -7.685 -1.099 -2.638
N -1.433 1.151 -0.588 -1.231 0.473 -0.696
C -1.225 -1.137 0.436 -0.572 -0.334 -0.110
C -2.614 -1.561 0.052 -0.039 0.074 -0.045
O -3.440 -0.916 -0.541 0.027 -0.117 0.059
O -2.845 -2.818 0.470 -0.066 -0.110 0.020
H 3.385 0.984 -1.340 -0.010 0.007 -0.003
H 3.085 -0.331 -0.172 0.004 0.010 0.012
H 4.545 0.664 -0.039 0.001 -0.006 0.000
H 0.427 2.510 0.603 -0.011 -0.071 -0.019
H 1.013 1.855 -0.931 -0.033 -0.064 0.057
H -2.361 0.815 -0.823 0.039 0.110 -0.031
H -1.125 -1.242 1.517 -0.015 0.024 -0.001
H -0.524 -1.858 0.013 -0.008 0.012 -0.016
H -3.746 -3.036 0.199 0.018 0.009 0.003